**Bonds broken and formed, computed (isolated molecules, 298.15 K, bond dissociation enthalpies in kJ/mol, ±2 kJ/mol)**

Cc1nc(F)co1 + OO -> Oc1nc(F)co1 + CO: ΔH -207.7 kJ/mol
  broken: C-C in Cc1nc(F)co1 480.0, O-O in OO 209.5
  formed: C-O in Oc1nc(F)co1 513.1, C-O in CO 384.1